## Conformers, computed (gas phase, atoms numbered as in the SMILES, hydrogens last, from a machine-learned potential, ±0.004 eV)

### FC(F)(F)[C@@H]1CSCC[C@@H]1Oc1ccco1

| conformer | shape | relative energy (eV) |
| --- | --- | --- |
| 1 | F1-C2-C5-C6 53°; C9-C10-O11-C12 80°; C10-O11-C12-C13 5°; C2 on C5 equatorial; O11 on C10 axial | 0.000 |
| 2 | F1-C2-C5-C6 -67°; C9-C10-O11-C12 84°; C10-O11-C12-C13 175°; C2 on C5 equatorial; O11 on C10 axial | 0.037 |
| 3 | F1-C2-C5-C6 -161°; C9-C10-O11-C12 161°; C10-O11-C12-C13 129°; C2 on C5 axial; O11 on C10 equatorial | 0.158 |
| 4 | F1-C2-C5-C6 80°; C9-C10-O11-C12 158°; C10-O11-C12-C13 -6°; C2 on C5 axial; O11 on C10 equatorial | 0.171 |
| 5 | F1-C2-C5-C6 83°; C9-C10-O11-C12 58°; C10-O11-C12-C13 -133°; C2 on C5 axial; O11 on C10 equatorial | 0.179 |

### FC(F)(F)[C@@H]1CSCC[C@H]1Oc1ccco1

| conformer | shape | relative energy (eV) |
| --- | --- | --- |
| 1 | F1-C2-C5-C6 -50°; C9-C10-O11-C12 -157°; C10-O11-C12-C13 4°; C2 on C5 axial; O11 on C10 axial | 0.000 |
| 2 | F1-C2-C5-C6 71°; C9-C10-O11-C12 -174°; C10-O11-C12-C13 -134°; C2 on C5 axial; O11 on C10 axial | 0.016 |
| 3 | F1-C2-C5-C6 -49°; C9-C10-O11-C12 -58°; C10-O11-C12-C13 132°; C2 on C5 axial; O11 on C10 axial | 0.017 |
| 4 | F1-C2-C5-C6 -164°; C9-C10-O11-C12 -82°; C10-O11-C12-C13 -179°; C2 on C5 equatorial; O11 on C10 equatorial | 0.034 |
| 5 | F1-C2-C5-C6 -168°; C9-C10-O11-C12 50°; C10-O11-C12-C13 88°; C2 on C5 equatorial; O11 on C10 equatorial | 0.038 |

### CCO[C@@]12COC[C@@H](O)[C@@]1(CC)[C@@H](NC)N[C@H](S)N2

| conformer | shape | relative energy (eV) |
| --- | --- | --- |
| 1 | C1-C2-O3-C4 168°; C2-O3-C4-C5 46°; C7-C8-O9-H30 154°; C8-C10-C11-C12 80°; C10-C13-N14-C15 -171°; O3 on C4 axial; N19 on C4 equatorial; O9 on C8 axial; C11 on C10 axial; C13 on C10 equatorial; O3 on C4 axial; C5 on C4 equatorial; C8 on C10 equatorial; C11 on C10 axial; N14 on C13 axial; S18 on C17 equatorial; hydrogen bond O9-H···N14 1.83 Å; hydrogen bond N14-H···O3 2.04 Å | 0.000 |
| 2 | C1-C2-O3-C4 165°; C2-O3-C4-C5 59°; C7-C8-O9-H30 73°; C8-C10-C11-C12 66°; C10-C13-N14-C15 -160°; O3 on C4 axial; N19 on C4 equatorial; O9 on C8 axial; C11 on C10 axial; C13 on C10 equatorial; O3 on C4 axial; C5 on C4 equatorial; C8 on C10 equatorial; C11 on C10 axial; N14 on C13 axial; S18 on C17 equatorial; hydrogen bond O9-H···O3 1.85 Å; hydrogen bond N14-H···O9 2.01 Å | 0.139 |
| 3 | C1-C2-O3-C4 169°; C2-O3-C4-C5 47°; C7-C8-O9-H30 153°; C8-C10-C11-C12 -28°; C10-C13-N14-C15 -172°; O3 on C4 axial; N19 on C4 equatorial; O9 on C8 axial; C11 on C10 axial; C13 on C10 equatorial; O3 on C4 axial; C5 on C4 equatorial; C8 on C10 equatorial; C11 on C10 axial; N14 on C13 axial; S18 on C17 equatorial; hydrogen bond O9-H···N14 1.80 Å; hydrogen bond N14-H···O3 2.02 Å | 0.216 |
| 4 | C1-C2-O3-C4 170°; C2-O3-C4-C5 48°; C7-C8-O9-H30 161°; C8-C10-C11-C12 169°; C10-C13-N14-C15 -170°; O3 on C4 axial; N19 on C4 equatorial; O9 on C8 axial; C11 on C10 axial; C13 on C10 equatorial; O3 on C4 axial; C5 on C4 equatorial; C8 on C10 equatorial; C11 on C10 axial; N14 on C13 axial; S18 on C17 equatorial; hydrogen bond O9-H···N14 1.83 Å; hydrogen bond N14-H···O3 2.11 Å | 0.278 |
| 5 | C1-C2-O3-C4 -171°; C2-O3-C4-C5 80°; C7-C8-O9-H30 63°; C8-C10-C11-C12 79°; C10-C13-N14-C15 -169°; hydrogen bond O9-H···O3 2.03 Å; hydrogen bond N14-H···O9 1.97 Å | 0.278 |

### CCO[C@@]12COC[C@@H](O)[C@@]1(CC)[C@H](NC)N[C@H](S)N2

| conformer | shape | relative energy (eV) |
| --- | --- | --- |
| 1 | C1-C2-O3-C4 169°; C2-O3-C4-C5 56°; C7-C8-O9-H30 74°; C8-C10-C11-C12 39°; C10-C13-N14-C15 85°; O3 on C4 axial; N19 on C4 equatorial; O9 on C8 axial; C11 on C10 axial; C13 on C10 equatorial; O3 on C4 axial; C5 on C4 equatorial; C8 on C10 equatorial; C11 on C10 axial; N14 on C13 equatorial; S18 on C17 equatorial; hydrogen bond O9-H···O3 1.88 Å | 0.000 |
| 2 | C1-C2-O3-C4 163°; C2-O3-C4-C5 54°; C7-C8-O9-H30 75°; C8-C10-C11-C12 38°; C10-C13-N14-C15 86°; O3 on C4 axial; N19 on C4 equatorial; O9 on C8 axial; C11 on C10 axial; C13 on C10 equatorial; O3 on C4 axial; C5 on C4 equatorial; C8 on C10 equatorial; C11 on C10 axial; N14 on C13 equatorial; S18 on C17 equatorial; hydrogen bond O9-H···O3 1.90 Å | 0.113 |
| 3 | C1-C2-O3-C4 171°; C2-O3-C4-C5 54°; C7-C8-O9-H30 74°; C8-C10-C11-C12 -18°; C10-C13-N14-C15 92°; O3 on C4 axial; N19 on C4 equatorial; O9 on C8 axial; C11 on C10 axial; C13 on C10 equatorial; O3 on C4 axial; C5 on C4 equatorial; C8 on C10 equatorial; C11 on C10 axial; N14 on C13 equatorial; S18 on C17 equatorial; hydrogen bond O9-H···O3 1.88 Å | 0.125 |
| 4 | C1-C2-O3-C4 167°; C2-O3-C4-C5 54°; C7-C8-O9-H30 74°; C8-C10-C11-C12 -21°; C10-C13-N14-C15 92°; O3 on C4 axial; N19 on C4 equatorial; O9 on C8 axial; C11 on C10 axial; C13 on C10 equatorial; O3 on C4 axial; C5 on C4 equatorial; C8 on C10 equatorial; C11 on C10 axial; N14 on C13 equatorial; S18 on C17 equatorial; hydrogen bond O9-H···O3 1.89 Å | 0.164 |
| 5 | C1-C2-O3-C4 161°; C2-O3-C4-C5 57°; C7-C8-O9-H30 -179°; C8-C10-C11-C12 75°; C10-C13-N14-C15 167°; hydrogen bond O9-H···N14 2.07 Å | 0.177 |

### CCO[C@@]12COC[C@@H](O)[C@]1(CC)[C@@H](NC)N[C@@H](S)N2

| conformer | shape | relative energy (eV) |
| --- | --- | --- |
| 1 | C1-C2-O3-C4 75°; C2-O3-C4-C5 39°; C7-C8-O9-H30 -178°; C8-C10-C11-C12 176°; C10-C13-N14-C15 -165°; hydrogen bond O9-H···N14 2.27 Å | 0.000 |
| 2 | C1-C2-O3-C4 168°; C2-O3-C4-C5 49°; C7-C8-O9-H30 -169°; C8-C10-C11-C12 -84°; C10-C13-N14-C15 -159° | 0.016 |
| 3 | C1-C2-O3-C4 -114°; C2-O3-C4-C5 58°; C7-C8-O9-H30 -176°; C8-C10-C11-C12 46°; C10-C13-N14-C15 -159°; hydrogen bond O9-H···N14 2.23 Å | 0.019 |
| 4 | C1-C2-O3-C4 -167°; C2-O3-C4-C5 77°; C7-C8-O9-H30 -163°; C8-C10-C11-C12 -68°; C10-C13-N14-C15 -160° | 0.173 |

### CS[C@@H]1C(=O)NC(=O)[C@H]1N

| conformer | shape | relative energy (eV) |
| --- | --- | --- |
| 1 | C1-S2-C3-C4 -73°; C7-C9-N10-H17 -163° | 0.000 |
| 2 | C1-S2-C3-C4 50°; C7-C9-N10-H17 -164° | 0.025 |
| 3 | C1-S2-C3-C4 -71°; C7-C9-N10-H17 54° | 0.043 |
| 4 | C1-S2-C3-C4 -178°; C7-C9-N10-H17 -58° | 0.076 |
| 5 | C1-S2-C3-C4 50°; C7-C9-N10-H17 56° | 0.077 |